**Vibrations (computed, gas phase, harmonic)**

**CCC[C@@](N)(C#N)CF, C6H11FN2**

Frequencies (harmonic, cm-1): 76, 91, 111, 136, 175, 196, 248, 286, 317, 336, 380, 403, 450, 578, 692, 719, 757, 870, 911, 913, 950, 1018, 1070, 1079, 1094, 1130, 1207, 1249, 1271, 1290, 1317, 1354, 1359, 1416, 1420, 1425, 1479, 1503, 1504, 1510, 1517, 1664, 2276, 3031, 3038, 3042, 3072, 3074, 3092, 3115, 3124, 3141, 3512, 3597
Zero-point energy: 446.1 kJ/mol
Entropy at 298.15 K (vibrations below 60 cm^-1 counted as 60): 415.7 J/(mol K)
Rotational constants (GHz): 2.511, 0.978, 0.847

**Cc1c(C#Cc2nnon2)ccc(C(=O)O)c1OC(F)(F)F, C12H6F3N3O4**

Frequencies (harmonic, cm-1): 20, 27, 30, 38, 54, 74, 93, 103, 114, 138, 149, 192, 217, 227, 279, 294, 328, 354, 370, 434, 446, 467, 474, 506, 518, 536, 584, 590, 614, 626, 647, 653, 656, 661, 695, 724, 745, 753, 777, 814, 868, 872, 927, 948, 988, 995, 1044, 1063, 1074, 1110, 1140, 1197, 1204, 1235, 1242, 1254, 1259, 1304, 1313, 1324, 1404, 1424, 1454, 1471, 1492, 1499, 1518, 1572, 1605, 1653, 1797, 2303, 3055, 3124, 3162, 3207, 3223, 3764
Zero-point energy: 461.2 kJ/mol
Entropy at 298.15 K (vibrations below 60 cm^-1 counted as 60): 602.5 J/(mol K)
Rotational constants (GHz): 0.622, 0.118, 0.103

**C#Cc1ccc(NO)cc1C(=O)O, C9H7NO3**

Frequencies (harmonic, cm-1): 44, 75, 92, 151, 168, 190, 236, 294, 350, 367, 387, 427, 436, 457, 540, 572, 596, 614, 625, 681, 689, 698, 722, 757, 794, 828, 855, 927, 949, 980, 1060, 1090, 1156, 1218, 1243, 1266, 1310, 1331, 1380, 1396, 1435, 1501, 1527, 1619, 1655, 1806, 2154, 3196, 3203, 3234, 3454, 3530, 3669, 3822
Zero-point energy: 381.3 kJ/mol
Entropy at 298.15 K (vibrations below 60 cm^-1 counted as 60): 445.3 J/(mol K)
Rotational constants (GHz): 1.403, 0.540, 0.392

**NC[C@@H]1CC[C@@H](c2ccc(N)cc2)C1, C12H18N2**

Frequencies (harmonic, cm-1): 12, 42, 71, 130, 133, 177, 227, 249, 259, 267, 277, 382, 386, 416, 418, 444, 512, 537, 575, 616, 653, 654, 739, 776, 816, 829, 838, 848, 852, 881, 916, 939, 948, 970, 974, 980, 1021, 1033, 1041, 1079, 1091, 1104, 1128, 1143, 1180, 1191, 1199, 1232, 1236, 1256, 1288, 1299, 1301, 1306, 1331, 1337, 1340, 1343, 1354, 1381, 1396, 1432, 1473, 1492, 1497, 1508, 1517, 1559, 1633, 1657, 1660, 1675, 2953, 3008, 3021, 3038, 3044, 3048, 3066, 3093, 3096, 3101, 3162, 3163, 3178, 3181, 3503, 3563, 3587, 3664
Zero-point energy: 747.2 kJ/mol
Entropy at 298.15 K (vibrations below 60 cm^-1 counted as 60): 477.7 J/(mol K)
Rotational constants (GHz): 2.472, 0.262, 0.260

**C=C[C@@H]1CCN([N+](=O)[O-])C(=O)C1, C7H10N2O3**

Frequencies (harmonic, cm-1): 59, 73, 97, 124, 175, 244, 257, 303, 334, 378, 429, 481, 515, 557, 590, 627, 658, 748, 779, 807, 850, 897, 925, 959, 972, 994, 1027, 1054, 1075, 1083, 1127, 1158, 1186, 1242, 1256, 1291, 1317, 1324, 1341, 1357, 1388, 1392, 1426, 1462, 1478, 1495, 1522, 1650, 1693, 1801, 3036, 3050, 3056, 3067, 3101, 3134, 3138, 3138, 3155, 3242
Zero-point energy: 461.1 kJ/mol
Entropy at 298.15 K (vibrations below 60 cm^-1 counted as 60): 428.6 J/(mol K)
Rotational constants (GHz): 1.613, 0.746, 0.659

**COC(=O)[C@@H]1[C@@H](C)O[C@H](Cc2ccn[nH]2)S[C@@H]1/C=C(/F)C(N)=O, C14H18FN3O4S**

Frequencies (harmonic, cm-1): 23, 30, 42, 56, 66, 70, 79, 91, 108, 127, 146, 163, 167, 178, 206, 213, 232, 245, 271, 278, 298, 309, 330, 340, 366, 376, 383, 442, 456, 497, 513, 549, 575, 585, 614, 618, 636, 644, 675, 703, 727, 753, 777, 785, 794, 798, 823, 872, 887, 888, 897, 937, 941, 979, 995, 1000, 1033, 1040, 1057, 1064, 1098, 1106, 1130, 1132, 1148, 1156, 1177, 1187, 1216, 1219, 1235, 1241, 1263, 1276, 1288, 1306, 1314, 1324, 1341, 1356, 1373, 1384, 1394, 1406, 1423, 1435, 1456, 1472, 1482, 1490, 1493, 1502, 1506, 1510, 1611, 1616, 1714, 1752, 1783, 3031, 3048, 3052, 3054, 3071, 3095, 3108, 3119, 3133, 3139, 3162, 3186, 3192, 3249, 3268, 3614, 3624, 3756
Zero-point energy: 849.1 kJ/mol
Entropy at 298.15 K (vibrations below 60 cm^-1 counted as 60): 662.3 J/(mol K)
Rotational constants (GHz): 0.453, 0.152, 0.145